Geometry, calculated (gas phase, Å, at the energy minimum)

O=C(Nc1ccco1)NC1CCC1, C9H12N2O2

Rotational constants (GHz): 1.370, 0.455, 0.392

25
O=C(Nc1ccco1)NC1CCC1
C -0.905 1.389 0.794
H -2.465 -2.106 0.731
O -2.021 1.705 1.156
H -1.952 -0.479 -2.852
C 2.438 1.759 0.158
C 3.274 0.493 1.787
C 1.515 1.623 1.145
H 0.325 0.170 -0.281
C -1.665 -0.459 -0.607
H -2.612 0.062 -0.492
N 0.214 2.079 1.268
H -0.787 -2.294 0.168
H -0.012 2.687 2.037
H -1.799 -3.266 -1.900
C -1.775 -1.909 -0.086
H 3.816 -0.111 2.490
C -2.175 -2.321 -1.521
C -1.501 -1.025 -2.027
N -0.636 0.408 -0.106
H 4.518 0.896 0.053
H -0.446 -1.203 -2.245
O 2.013 0.840 2.152
H -3.254 -2.284 -1.658
H 2.306 2.333 -0.741
C 3.586 1.014 0.576

O=C(Nc1ccco1)Nc1cccs1, C9H8N2O2S

Rotational constants (GHz): 1.266, 0.347, 0.290

22
O=C(Nc1ccco1)Nc1cccs1
H -2.572 -2.057 0.768
C 1.080 1.748 1.094
O -1.645 -0.319 1.998
C -2.053 -2.197 -0.164
S -0.352 -1.920 -2.075
C 2.389 1.517 0.818
C -0.682 0.059 1.368
N 0.158 1.057 1.863
H -3.235 -3.823 -1.085
C 2.798 2.552 -0.082
H -1.609 -3.715 -3.145
H 2.980 0.715 1.224
C -2.400 -3.144 -1.172
C -1.577 -3.113 -2.254
C 1.707 3.332 -0.274
H 1.531 4.222 -0.849
H -0.235 1.513 2.670
O 0.643 2.858 0.424
H 3.771 2.700 -0.514
H 0.548 -0.072 -0.253
C -0.956 -1.466 -0.521
N -0.289 -0.447 0.160